## Reaction energies (calculated, gas phase, 298.15 K, ±3 kJ/mol)

{"reaction": "O=C(O)CNC(=O)CO + Cl ⇌ O=C(O)CNC(=O)CCl + O", "type": "reverse of the exchange of chlorine for hydroxyl", "reaction_enthalpy_kj_per_mol": -14.8, "gibbs_energy_of_reaction_kj_per_mol": -17.5, "log10_k": 3.1}
{"reaction": "O=C(CCl)NC(Cl)C(=O)O + Cl ⇌ O=C(O)CNC(=O)CCl + ClCl", "type": "reverse of the chlorination of a saturated carbon", "reaction_enthalpy_kj_per_mol": 107.9, "gibbs_energy_of_reaction_kj_per_mol": 104.6, "log10_k": -18.3}
{"reaction": "CC(=O)NC1CCC(C(C)C)CC1 ⇌ CC(=O)NC1CCC(C2CC2)CC1 + [H][H]", "type": "reverse of the opening of the three-membered ring with hydrogen", "reaction_enthalpy_kj_per_mol": 148.8, "gibbs_energy_of_reaction_kj_per_mol": 115.7, "log10_k": -20.3}
{"reaction": "CCCC1CCC(NC(C)=O)CC1 ⇌ CC(=O)NC1CCC(C2CC2)CC1 + [H][H]", "type": "reverse of the opening of the three-membered ring with hydrogen", "reaction_enthalpy_kj_per_mol": 146.1, "gibbs_energy_of_reaction_kj_per_mol": 112.8, "log10_k": -19.8}
{"reaction": "CCOC(=O)C(Cl)CN + Cl ⇌ CCOC(=O)CCN + ClCl", "type": "reverse of the chlorination of a saturated carbon", "reaction_enthalpy_kj_per_mol": 111.7, "gibbs_energy_of_reaction_kj_per_mol": 108.8, "log10_k": -19.1}
{"reaction": "CCCN + CCOC=O ⇌ CCOC(=O)CCN + C", "type": "reverse of the exchange of groups with methane", "reaction_enthalpy_kj_per_mol": -46.4, "gibbs_energy_of_reaction_kj_per_mol": -36.2, "log10_k": 6.3}
{"reaction": "CC + O=CNC1CCC(c2ccc(F)cc2)C1 ⇌ CC(=O)NC1CCC(c2ccc(F)cc2)C1 + C", "type": "reverse of the exchange of groups with methane", "reaction_enthalpy_kj_per_mol": -35.0, "gibbs_energy_of_reaction_kj_per_mol": -34.5, "log10_k": 6.0}
{"reaction": "CC(=O)O + NC1CCC(c2ccc(F)cc2)C1 ⇌ CC(=O)NC1CCC(c2ccc(F)cc2)C1 + O", "type": "reverse of the hydrolysis of the C(=O)-N bond", "reaction_enthalpy_kj_per_mol": -18.2, "gibbs_energy_of_reaction_kj_per_mol": -12.1, "log10_k": 2.1}
{"reaction": "N#Cc1ccc(C(=O)C=CC2CC=CCC2)cc1 ⇌ C=CC=CC(=O)c1ccc(C#N)cc1 + C=CC=C", "type": "reverse of the Diels-Alder reaction with 1,3-butadiene", "reaction_enthalpy_kj_per_mol": 150.4, "gibbs_energy_of_reaction_kj_per_mol": 88.0, "log10_k": -15.4}
{"reaction": "C=CC1CC=CCC1C(=O)c1ccc(C#N)cc1 ⇌ C=CC=CC(=O)c1ccc(C#N)cc1 + C=CC=C", "type": "reverse of the Diels-Alder reaction with 1,3-butadiene", "reaction_enthalpy_kj_per_mol": 141.9, "gibbs_energy_of_reaction_kj_per_mol": 78.9, "log10_k": -13.8}
{"reaction": "COC(=O)c1ccnc(Cl)c1C(C)C + Cl ⇌ COC(=O)c1ccncc1C(C)C + ClCl", "type": "reverse of the chlorination of the aromatic ring", "reaction_enthalpy_kj_per_mol": 116.0, "gibbs_energy_of_reaction_kj_per_mol": 113.5, "log10_k": -19.9}
{"reaction": "CCC + COC(=O)c1ccncc1C ⇌ COC(=O)c1ccncc1C(C)C + C", "type": "reverse of the exchange of groups with methane", "reaction_enthalpy_kj_per_mol": -9.0, "gibbs_energy_of_reaction_kj_per_mol": -0.8, "log10_k": 0.1}